Conformers (calculated, isolated molecules, atoms numbered as in the SMILES, hydrogens last, machine-learned potential, ±0.1 kcal/mol):

Cc1c([C@@H](C)[C@]2(C=O)CCS[C@H](OCCS)N2)coc1C(F)(F)F

conformer: shape | ΔE (kcal/mol)
1: C2-C3-C4-C5 134°; C3-C4-C6-C7 179°; C4-C6-C7-O8 122°; S11-C12-O13-C14 168°; C12-O13-C14-C15 154°; C4 on C6 equatorial; C7 on C6 axial; O13 on C12 equatorial | 0.00
2: C2-C3-C4-C5 142°; C3-C4-C6-C7 -57°; C4-C6-C7-O8 -90°; S11-C12-O13-C14 162°; C12-O13-C14-C15 169°; C4 on C6 equatorial; C7 on C6 axial; O13 on C12 equatorial | 0.54
3: C2-C3-C4-C5 136°; C3-C4-C6-C7 -177°; C4-C6-C7-O8 -87°; S11-C12-O13-C14 165°; C12-O13-C14-C15 -179°; C4 on C6 equatorial; C7 on C6 axial; O13 on C12 equatorial | 0.73
4: C2-C3-C4-C5 -40°; C3-C4-C6-C7 -169°; C4-C6-C7-O8 -89°; S11-C12-O13-C14 66°; C12-O13-C14-C15 165°; C4 on C6 equatorial; C7 on C6 axial; O13 on C12 equatorial | 1.56
5: C2-C3-C4-C5 137°; C3-C4-C6-C7 177°; C4-C6-C7-O8 121°; S11-C12-O13-C14 160°; C12-O13-C14-C15 177°; C4 on C6 equatorial; C7 on C6 axial; O13 on C12 equatorial | 1.81

COc1c(C(F)F)cc(Oc2ccccn2)nc1C

1: C1-O2-C3-C4 102°; C3-C4-C5-F6 -74°; C8-C9-O10-C11 -133°; C9-O10-C11-C12 -150° | 0.00
2: C1-O2-C3-C4 -103°; C3-C4-C5-F6 -168°; C8-C9-O10-C11 141°; C9-O10-C11-C12 144° | 0.03
3: C1-O2-C3-C4 -102°; C3-C4-C5-F6 -170°; C8-C9-O10-C11 -69°; C9-O10-C11-C12 175° | 0.46
4: C1-O2-C3-C4 103°; C3-C4-C5-F6 -75°; C8-C9-O10-C11 -64°; C9-O10-C11-C12 171° | 0.47

C=CC[C@@H]1NC(=O)[C@@H]1C=O

1: C1-C2-C3-C4 110°; C2-C3-C4-N5 -66°; C6-C8-C9-O10 -133° | 0.00
2: C1-C2-C3-C4 -114°; C2-C3-C4-N5 -67°; C6-C8-C9-O10 -135° | 0.95
3: C1-C2-C3-C4 -117°; C2-C3-C4-N5 177°; C6-C8-C9-O10 -42° | 1.13
4: C1-C2-C3-C4 118°; C2-C3-C4-N5 43°; C6-C8-C9-O10 -160° | 1.15

19
C=CC[C@@H]1NC(=O)[C@@H]1C=O conformer 1, 0.00 kcal/mol
C 1.982 2.059 -0.739
C 0.669 1.862 -0.862
C 0.027 0.512 -0.955
C -0.765 0.224 0.310
N 0.077 0.095 1.509
C -0.166 -1.232 1.712
O 0.281 -2.055 2.464
C -1.219 -1.237 0.581
C -1.080 -2.311 -0.456
O -1.146 -2.125 -1.646
H 2.397 3.053 -0.658
H 2.673 1.226 -0.733
H 0.004 2.719 -0.869
H -0.645 0.458 -1.811
H 0.791 -0.255 -1.091
H -1.560 0.959 0.440
H 0.828 0.680 1.840
H -2.223 -1.309 1.007
H -0.925 -3.322 -0.043

19
C=CC[C@@H]1NC(=O)[C@@H]1C=O conformer 2, 0.95 kcal/mol
C 0.506 2.472 -2.006
C 0.619 1.843 -0.838
C 0.589 0.355 -0.677
C -0.642 -0.082 0.099
N -0.652 0.351 1.507
C -0.675 -0.900 2.050
O -0.674 -1.319 3.176
C -0.712 -1.536 0.644
C 0.353 -2.548 0.339
O 0.982 -2.589 -0.690
H 0.523 3.550 -2.070
H 0.405 1.919 -2.931
H 0.731 2.432 0.068
H 0.588 -0.132 -1.651
H 1.479 0.015 -0.144
H -1.547 0.216 -0.432
H -0.706 1.258 1.939
H -1.681 -2.011 0.481
H 0.514 -3.293 1.137

19
C=CC[C@@H]1NC(=O)[C@@H]1C=O conformer 3, 1.13 kcal/mol
C 2.368 -1.187 0.520
C 1.938 0.066 0.378
C 0.646 0.581 0.934
C -0.281 1.027 -0.181
N -1.609 1.478 0.241
C -2.313 0.587 -0.511
O -3.483 0.406 -0.701
C -1.008 -0.064 -1.038
C -0.816 -1.502 -0.637
O -1.068 -1.916 0.468
H 1.791 -1.918 1.071
H 3.307 -1.507 0.093
H 2.540 0.772 -0.186
H 0.154 -0.178 1.539
H 0.836 1.447 1.574
H 0.221 1.754 -0.823
H -1.916 2.270 0.783
H -0.877 0.065 -2.110
H -0.430 -2.180 -1.415

19
C=CC[C@@H]1NC(=O)[C@@H]1C=O conformer 4, 1.15 kcal/mol
C -0.799 -2.277 0.002
C -0.110 -1.407 -0.736
C -0.663 -0.113 -1.252
C 0.065 1.121 -0.729
N 1.533 1.018 -0.714
C 1.651 0.951 0.649
O 2.569 0.720 1.387
C 0.159 1.280 0.819
C -0.696 0.428 1.714
O -1.899 0.398 1.616
H -0.354 -3.204 0.334
H -1.822 -2.079 0.294
H 0.917 -1.639 -0.994
H -1.718 -0.024 -0.994
H -0.591 -0.100 -2.343
H -0.290 2.014 -1.239
H 2.184 0.741 -1.431
H 0.033 2.319 1.127
H -0.167 -0.147 2.490